**Calculated vibrations (gas phase, harmonic)**

O=C(NCC1CC1)c1cccc(CO)c1, C12H15NO2

Frequencies (harmonic, cm-1): 20, 37, 41, 60, 70, 121, 133, 192, 246, 255, 269, 321, 331, 376, 407, 425, 454, 480, 491, 565, 606, 675, 706, 758, 775, 780, 825, 830, 850, 895, 922, 941, 947, 958, 998, 1007, 1016, 1032, 1048, 1063, 1069, 1078, 1116, 1146, 1154, 1182, 1196, 1203, 1211, 1223, 1236, 1292, 1305, 1325, 1344, 1376, 1380, 1420, 1433, 1468, 1472, 1479, 1512, 1516, 1520, 1555, 1638, 1654, 1732, 3027, 3055, 3089, 3121, 3138, 3146, 3172, 3180, 3185, 3197, 3216, 3227, 3241, 3646, 3832
Zero-point energy: 158.2 kcal/mol
Entropy at 298.15 K (vibrations below 60 cm^-1 counted as 60): 511.5 J/(mol K)
Rotational constants (GHz): 1.069, 0.280, 0.243

O=C(NCC1CC1)c1cccc(Cl)c1, C11H12ClNO

Frequencies (harmonic, cm-1): 21, 46, 56, 67, 121, 162, 195, 217, 258, 283, 322, 374, 390, 424, 442, 482, 494, 559, 665, 690, 750, 759, 787, 818, 823, 841, 901, 906, 928, 941, 957, 1005, 1015, 1035, 1053, 1082, 1094, 1107, 1125, 1142, 1178, 1183, 1192, 1205, 1226, 1270, 1289, 1306, 1335, 1364, 1442, 1448, 1475, 1505, 1515, 1524, 1547, 1620, 1645, 1732, 3022, 3105, 3142, 3152, 3168, 3196, 3200, 3214, 3219, 3232, 3246, 3640
Zero-point energy: 131.3 kcal/mol
Entropy at 298.15 K (vibrations below 60 cm^-1 counted as 60): 485.4 J/(mol K)
Rotational constants (GHz): 1.002, 0.284, 0.228

O=C(NCC1CC1)c1cccc(O)c1, C11H13NO2

Frequencies (harmonic, cm-1): 19, 48, 55, 73, 131, 182, 213, 232, 255, 281, 362, 376, 398, 420, 444, 479, 513, 543, 582, 675, 694, 758, 778, 797, 812, 838, 850, 902, 908, 919, 940, 970, 988, 1016, 1039, 1052, 1081, 1102, 1108, 1142, 1156, 1182, 1192, 1203, 1205, 1226, 1250, 1286, 1309, 1348, 1353, 1366, 1442, 1475, 1484, 1515, 1524, 1530, 1555, 1648, 1658, 1727, 3019, 3104, 3142, 3152, 3167, 3182, 3186, 3200, 3213, 3231, 3246, 3646, 3840
Zero-point energy: 140.0 kcal/mol
Entropy at 298.15 K (vibrations below 60 cm^-1 counted as 60): 478.7 J/(mol K)
Rotational constants (GHz): 1.908, 0.282, 0.253